Calculated bonds broken and formed (gas phase, 298.15 K, bond dissociation enthalpies in kJ/mol, from a machine-learned potential, ±3 kJ/mol):

CC(C)(C)c1cc2cccc(C3CC3)c2[nH]1 + Br → CBr + CC(C)c1cc2cccc(C3CC3)c2[nH]1
Broken: C-C in CC(C)(C)c1cc2cccc(C3CC3)c2[nH]1 308.8, Br-H in Br 364.7
Formed: C-Br in CBr 293.5, C-H in CC(C)c1cc2cccc(C3CC3)c2[nH]1 349.1
ΔH = 673.5 - 642.6 = 30.9 kJ/mol